Computed effects of one substituent (isolated molecules, 298.15 K, ±0.02 eV):

**Bond dissociation enthalpy**

substituent	molecule	product	bond dissociation enthalpy (eV)
dimethylamino	CN(C)c1cccc(S(=O)(=O)NCC(F)(F)F)c1	CN(C)c1[c]ccc(S(=O)(=O)NCC(F)(F)F)c1 + [H]	4.844
carbamoyl	NC(=O)c1cccc(S(=O)(=O)NCC(F)(F)F)c1	NC(=O)c1[c]ccc(S(=O)(=O)NCC(F)(F)F)c1 + [H]	4.851
acetyl	CC(=O)c1cccc(S(=O)(=O)NCC(F)(F)F)c1	CC(=O)c1[c]ccc(S(=O)(=O)NCC(F)(F)F)c1 + [H]	4.885
aminomethyl	NCc1cccc(S(=O)(=O)NCC(F)(F)F)c1	NCc1[c]ccc(S(=O)(=O)NCC(F)(F)F)c1 + [H]	4.886
isopropyl	CC(C)c1cccc(S(=O)(=O)NCC(F)(F)F)c1	CC(C)c1[c]ccc(S(=O)(=O)NCC(F)(F)F)c1 + [H]	4.886
ethyl	CCc1cccc(S(=O)(=O)NCC(F)(F)F)c1	CCc1[c]ccc(S(=O)(=O)NCC(F)(F)F)c1 + [H]	4.899
methyl	Cc1cccc(S(=O)(=O)NCC(F)(F)F)c1	Cc1[c]ccc(S(=O)(=O)NCC(F)(F)F)c1 + [H]	4.900
H	O=S(=O)(NCC(F)(F)F)c1ccccc1	O=S(=O)(NCC(F)(F)F)c1cc[c]cc1 + [H]	4.907
hydroxymethyl	O=S(=O)(NCC(F)(F)F)c1cccc(CO)c1	O=S(=O)(NCC(F)(F)F)c1cc[c]c(CO)c1 + [H]	4.908
vinyl	C=Cc1cccc(S(=O)(=O)NCC(F)(F)F)c1	C=Cc1[c]ccc(S(=O)(=O)NCC(F)(F)F)c1 + [H]	4.914
cyclopropyl	O=S(=O)(NCC(F)(F)F)c1cccc(C2CC2)c1	O=S(=O)(NCC(F)(F)F)c1cc[c]c(C2CC2)c1 + [H]	4.917
mercapto	O=S(=O)(NCC(F)(F)F)c1cccc(S)c1	O=S(=O)(NCC(F)(F)F)c1cc[c]c(S)c1 + [H]	4.920
methoxy	COc1cccc(S(=O)(=O)NCC(F)(F)F)c1	COc1[c]ccc(S(=O)(=O)NCC(F)(F)F)c1 + [H]	4.920
amino	Nc1cccc(S(=O)(=O)NCC(F)(F)F)c1	Nc1[c]ccc(S(=O)(=O)NCC(F)(F)F)c1 + [H]	4.930
methylthio	CSc1cccc(S(=O)(=O)NCC(F)(F)F)c1	CSc1[c]ccc(S(=O)(=O)NCC(F)(F)F)c1 + [H]	4.933
formyl	O=Cc1cccc(S(=O)(=O)NCC(F)(F)F)c1	O=Cc1[c]ccc(S(=O)(=O)NCC(F)(F)F)c1 + [H]	4.945
hydroxy	O=S(=O)(NCC(F)(F)F)c1cccc(O)c1	O=S(=O)(NCC(F)(F)F)c1cc[c]c(O)c1 + [H]	4.946
ethynyl	C#Cc1cccc(S(=O)(=O)NCC(F)(F)F)c1	C#Cc1[c]ccc(S(=O)(=O)NCC(F)(F)F)c1 + [H]	4.963
bromo	O=S(=O)(NCC(F)(F)F)c1cccc(Br)c1	O=S(=O)(NCC(F)(F)F)c1cc[c]c(Br)c1 + [H]	4.964
carboxy	O=C(O)c1cccc(S(=O)(=O)NCC(F)(F)F)c1	O=C(O)c1[c]ccc(S(=O)(=O)NCC(F)(F)F)c1 + [H]	4.965
chloro	O=S(=O)(NCC(F)(F)F)c1cccc(Cl)c1	O=S(=O)(NCC(F)(F)F)c1cc[c]c(Cl)c1 + [H]	4.984
cyano	N#Cc1cccc(S(=O)(=O)NCC(F)(F)F)c1	N#Cc1[c]ccc(S(=O)(=O)NCC(F)(F)F)c1 + [H]	4.988
fluoro	O=S(=O)(NCC(F)(F)F)c1cccc(F)c1	O=S(=O)(NCC(F)(F)F)c1cc[c]c(F)c1 + [H]	5.019
nitro	O=[N+]([O-])c1cccc(S(=O)(=O)NCC(F)(F)F)c1	O=[N+]([O-])c1[c]ccc(S(=O)(=O)NCC(F)(F)F)c1 + [H]	5.033

substituent	molecule	product	bond dissociation enthalpy (eV)
hydroxymethyl	O=[N+]([O-])CCCCCCO	O=[N+]([O-])CC[CH]CCCO + [H]	4.209
benzyl	O=[N+]([O-])CCCCCCc1ccccc1	O=[N+]([O-])CC[CH]CCCc1ccccc1 + [H]	4.234
hydroxy	O=[N+]([O-])CCCCCO	O=[N+]([O-])CC[CH]CCO + [H]	4.265
phenyl	O=[N+]([O-])CCCCCc1ccccc1	O=[N+]([O-])CC[CH]CCc1ccccc1 + [H]	4.266
methylsulfonyl	CS(=O)(=O)CCCCC[N+](=O)[O-]	CS(=O)(=O)CC[CH]CC[N+](=O)[O-] + [H]	4.283
methoxy	COCCCCC[N+](=O)[O-]	COCC[CH]CC[N+](=O)[O-] + [H]	4.285
nitro	O=[N+]([O-])CCCCC[N+](=O)[O-]	O=[N+]([O-])CC[CH]CC[N+](=O)[O-] + [H]	4.287
amino	NCCCCC[N+](=O)[O-]	NCC[CH]CC[N+](=O)[O-] + [H]	4.290
isopropyl	CC(C)CCCCC[N+](=O)[O-]	CC(C)CC[CH]CC[N+](=O)[O-] + [H]	4.290
aminomethyl	NCCCCCC[N+](=O)[O-]	NCCC[CH]CC[N+](=O)[O-] + [H]	4.293
methylthio	CSCCCCC[N+](=O)[O-]	CSCC[CH]CC[N+](=O)[O-] + [H]	4.295
acetyl	CC(=O)CCCCC[N+](=O)[O-]	CC(=O)CC[CH]CC[N+](=O)[O-] + [H]	4.295
chloro	O=[N+]([O-])CCCCCCl	O=[N+]([O-])CC[CH]CCCl + [H]	4.297
vinyl	C=CCCCCC[N+](=O)[O-]	C=CCC[CH]CC[N+](=O)[O-] + [H]	4.298
carbamoyl	NC(=O)CCCCC[N+](=O)[O-]	NC(=O)CC[CH]CC[N+](=O)[O-] + [H]	4.298
ethyl	CCCCCCC[N+](=O)[O-]	CCCC[CH]CC[N+](=O)[O-] + [H]	4.298
carboxy	O=C(O)CCCCC[N+](=O)[O-]	O=C(O)CC[CH]CC[N+](=O)[O-] + [H]	4.299
cyclopropyl	O=[N+]([O-])CCCCCC1CC1	O=[N+]([O-])CC[CH]CCC1CC1 + [H]	4.301
fluoro	O=[N+]([O-])CCCCCF	O=[N+]([O-])CC[CH]CCF + [H]	4.302
acetoxy	CC(=O)OCCCCC[N+](=O)[O-]	CC(=O)OCC[CH]CC[N+](=O)[O-] + [H]	4.303
methoxycarbonyl	COC(=O)CCCCC[N+](=O)[O-]	COC(=O)CC[CH]CC[N+](=O)[O-] + [H]	4.304
H	CCCCC[N+](=O)[O-]	CC[CH]CC[N+](=O)[O-] + [H]	4.306
methyl	CCCCCC[N+](=O)[O-]	CCC[CH]CC[N+](=O)[O-] + [H]	4.308
dimethylamino	CN(C)CCCCC[N+](=O)[O-]	CN(C)CC[CH]CC[N+](=O)[O-] + [H]	4.309
mercapto	O=[N+]([O-])CCCCCS	O=[N+]([O-])CC[CH]CCS + [H]	4.309
formyl	O=CCCCCC[N+](=O)[O-]	O=CCC[CH]CC[N+](=O)[O-] + [H]	4.309
tert-butyl	CC(C)(C)CCCCC[N+](=O)[O-]	CC(C)(C)CC[CH]CC[N+](=O)[O-] + [H]	4.312
bromo	O=[N+]([O-])CCCCCBr	O=[N+]([O-])CC[CH]CCBr + [H]	4.314
ethynyl	C#CCCCCC[N+](=O)[O-]	C#CCC[CH]CC[N+](=O)[O-] + [H]	4.318
cyano	N#CCCCCC[N+](=O)[O-]	N#CCC[CH]CC[N+](=O)[O-] + [H]	4.325
trifluoromethyl	O=[N+]([O-])CCCCCC(F)(F)F	O=[N+]([O-])CC[CH]CCC(F)(F)F + [H]	4.326

**Oxidation of the C(=O)-H group with hydrogen peroxide with OO**

substituent	molecule	product	reaction enthalpy (eV)
hydroxy	O=CN(CO)CBr	O=C(O)N(CO)CBr + O	-3.596
trifluoromethoxy	O=CN(CBr)COC(F)(F)F	O=C(O)N(CBr)COC(F)(F)F + O	-3.577
benzyl	O=CN(CBr)CCc1ccccc1	O=C(O)N(CBr)CCc1ccccc1 + O	-3.573
4-pyridyl	O=CN(CBr)Cc1ccncc1	O=C(O)N(CBr)Cc1ccncc1 + O	-3.572
2-thienyl	O=CN(CBr)Cc1cccs1	O=C(O)N(CBr)Cc1cccs1 + O	-3.571
H	CN(C=O)CBr	CN(CBr)C(=O)O + O	-3.569
4-aminophenyl	Nc1ccc(CN(C=O)CBr)cc1	Nc1ccc(CN(CBr)C(=O)O)cc1 + O	-3.567
4-cyanophenyl	N#Cc1ccc(CN(C=O)CBr)cc1	N#Cc1ccc(CN(CBr)C(=O)O)cc1 + O	-3.566
mercapto	O=CN(CS)CBr	O=C(O)N(CS)CBr + O	-3.557